# Conformers (calculated, gas phase, atoms numbered as in the SMILES, hydrogens last, ±0.4 kJ/mol)

## CO/C(=C/NC(=O)N[C@@H]1CCc2ccnnc21)c1ncncn1

conformer,shape,energy above the lowest (kJ/mol)
1,C1-O2-C3-C4 -104°; C3-C4-N5-C6 178°; C4-N5-C6-O7 0°; N5-C6-N8-C9 -170°; C6-N8-C9-C10 -76°; hydrogen bond N5-H···N23 1.97 Å,0.0
2,C1-O2-C3-C4 104°; C3-C4-N5-C6 179°; C4-N5-C6-O7 -1°; N5-C6-N8-C9 -170°; C6-N8-C9-C10 -75°; hydrogen bond N5-H···N19 1.98 Å,0.1
3,C1-O2-C3-C4 -105°; C3-C4-N5-C6 176°; C4-N5-C6-O7 -1°; N5-C6-N8-C9 -170°; C6-N8-C9-C10 -75°; hydrogen bond N5-H···N19 1.98 Å,8.2
4,C1-O2-C3-C4 104°; C3-C4-N5-C6 177°; C4-N5-C6-O7 -1°; N5-C6-N8-C9 -170°; C6-N8-C9-C10 -75°; hydrogen bond N5-H···N19 1.97 Å,8.5

## C#C[C@H]1CC[C@@H](C#N)CC1

conformer,shape,energy above the lowest (kJ/mol)
1,C2 on C3 equatorial; C7 on C6 axial,0.0
2,differs in other angles,26.3

## O=S(=O)(N[C@@H]1Cc2nonc2N1)C1C[C@@H]2CCC[C@H]2C1

conformer,shape,energy above the lowest (kJ/mol)
1,O1-S2-N4-C5 113°; S2-N4-C5-C6 -177°; O1-S2-C13-C14 178°; hydrogen bond N12-H···O3 2.16 Å,0.0
2,O1-S2-N4-C5 -4°; S2-N4-C5-C6 -73°; O1-S2-C13-C14 69°,5.4
3,O1-S2-N4-C5 146°; S2-N4-C5-C6 -82°; O1-S2-C13-C14 -65°,5.5
4,O1-S2-N4-C5 145°; S2-N4-C5-C6 -76°; O1-S2-C13-C14 54°,5.5
5,O1-S2-N4-C5 0°; S2-N4-C5-C6 -75°; O1-S2-C13-C14 -172°,5.9